**Calculated geometry and vibrations (isolated molecules, Å, at the energy minimum)**

CS(=O)(=O)c1onnc1Cl, C3H3ClN2O3S:

Vibrational wavenumbers, cm⁻¹: 22, 113, 124, 202, 224, 241, 307, 335, 351, 431, 500, 534, 564, 657, 674, 700, 784, 973, 981, 994, 1082, 1171, 1201, 1298, 1357, 1414, 1428, 1458, 1461, 1579, 3061, 3167, 3182
Zero-point energy: 2.019 eV
Entropy at 298.15 K (vibrations below 60 cm^-1 counted as 60): 403.9 J/(mol K)
Rotational constants (GHz): 1.522, 0.893, 0.642

13
C3H3ClN2O3S
S 0.4618 -0.7660 0.8184
N -2.3746 0.8341 -1.4156
O 0.5900 -2.1517 0.5148
N -1.6246 0.3279 -2.2825
H 2.7175 -0.3388 0.9885
H 2.1531 -0.1825 -0.7000
C -1.8642 0.6155 -0.1547
Cl -2.6439 1.1778 1.2278
H 1.8183 1.1252 0.4924
O -0.5225 -0.2937 -1.6216
C -0.7143 -0.0890 -0.3160
C 1.9401 0.0573 0.3380
O 0.0634 -0.3160 2.1105

COC(=O)c1c(OCc2ccccc2)cccc1OC(F)(F)F, C16H13F3O4:

Vibrational wavenumbers, cm⁻¹: 16, 27, 36, 38, 46, 54, 63, 97, 118, 148, 155, 171, 198, 212, 230, 265, 302, 319, 336, 383, 396, 410, 420, 463, 476, 506, 533, 572, 578, 597, 625, 630, 652, 665, 710, 717, 730, 746, 772, 775, 818, 821, 846, 867, 880, 894, 931, 984, 995, 998, 1008, 1013, 1017, 1039, 1050, 1096, 1104, 1126, 1146, 1174, 1184, 1192, 1202, 1210, 1225, 1234, 1255, 1268, 1283, 1299, 1308, 1319, 1329, 1344, 1362, 1405, 1476, 1488, 1497, 1505, 1506, 1516, 1520, 1535, 1635, 1640, 1655, 1657, 1788, 3038, 3067, 3105, 3151, 3164, 3179, 3183, 3187, 3198, 3199, 3208, 3226, 3236
Zero-point energy: 7.251 eV
Entropy at 298.15 K (vibrations below 60 cm^-1 counted as 60): 623.2 J/(mol K)
Rotational constants (GHz): 0.514, 0.147, 0.131

36
C16H13F3O4
C 2.5523 1.3928 0.1280
H 0.3194 -1.5745 5.0977
C 2.0918 0.4158 0.9967
C -2.5510 0.8342 -2.9737
C -0.1742 0.7850 0.3090
C 0.2898 -1.0593 1.9349
C -1.6460 -1.0994 -1.8590
C -2.3803 0.2104 -4.2050
F 4.6697 1.0171 2.2132
O -0.1960 -2.0663 1.4891
H 0.7075 -2.7980 3.8549
H -1.3511 -1.6014 -0.9462
F 4.2192 -0.6582 3.4807
H -2.9637 1.8347 -2.9280
C 1.6194 2.0659 -0.6481
H -3.3758 0.5386 -0.0432
H -2.6618 0.7240 -5.1134
H -0.4372 2.3034 -1.1945
O -1.4709 0.4498 0.5130
H -0.9384 -2.1479 3.9638
O 0.4910 -0.8299 3.2345
H -1.6940 -1.5512 -5.2206
C 0.7497 0.0850 1.0915
C -2.4217 0.8466 -0.4666
O 2.9791 -0.3606 1.7445
H -1.0382 -2.7087 -3.1336
C -1.8364 -1.0675 -4.2646
F 2.9260 1.0661 3.4570
C 3.6801 0.2687 2.7105
H -2.4388 1.9340 -0.5718
C 0.1157 -1.9174 4.0903
H 1.9538 2.8264 -1.3387
C -1.4672 -1.7176 -3.0910
C 0.2624 1.7737 -0.5678
H 3.6069 1.6038 0.0543
C -2.1913 0.1821 -1.7979

CSCC[C@@H](Br)c1ccncc1, C9H12BrNS:

Vibrational wavenumbers, cm⁻¹: 34, 36, 40, 82, 110, 149, 175, 192, 229, 265, 301, 380, 383, 445, 544, 567, 670, 674, 702, 749, 760, 795, 834, 853, 884, 954, 972, 980, 983, 1004, 1008, 1041, 1090, 1092, 1109, 1173, 1186, 1219, 1240, 1258, 1269, 1315, 1352, 1358, 1368, 1395, 1447, 1464, 1476, 1488, 1497, 1531, 1611, 1645, 3041, 3046, 3052, 3095, 3108, 3128, 3129, 3146, 3173, 3175, 3194, 3196
Zero-point energy: 5.261 eV
Entropy at 298.15 K (vibrations below 60 cm^-1 counted as 60): 481.6 J/(mol K)
Rotational constants (GHz): 0.588, 0.485, 0.299

24
C9H12BrNS
C -2.6951 -0.1201 1.8092
H 0.0551 2.4630 1.4378
H -2.2437 3.0722 2.1211
N -2.9873 1.1565 2.0585
H 2.4741 -1.9750 -1.7629
C -0.7080 1.7008 1.5178
H 1.9723 -1.4827 -3.4005
H 0.9758 -1.1579 0.7310
H -1.2648 -1.6119 1.2117
C 0.2866 0.1172 -1.6827
C 1.2874 0.5086 -0.5991
H -0.7086 0.4873 -1.4348
C -1.4375 -0.5629 1.4094
H -3.5047 -0.8272 1.9348
H 0.5779 0.5678 -2.6319
C 0.9312 -0.0734 0.7611
C 1.7151 -2.0886 -2.5334
H 2.2909 0.1807 -0.8701
C -1.9941 2.0403 1.9107
Br 2.3246 0.4370 2.0431
H 1.3179 1.5978 -0.5270
S 0.0735 -1.6603 -1.9289
H 1.6752 -3.1330 -2.8324
C -0.4139 0.3642 1.2574